Enthalpies of isomers, calculated (gas phase, 298.15 K, from a machine-learned potential, ±0.2 kcal/mol)

**C11H11ClO2S**

isomer	ΔH relative to the lowest isomer listed (kcal/mol)
CS/C(O)=C\C(=O)Cc1ccc(Cl)cc1	12.9
CS/C(O)=C/C(=O)Cc1ccc(Cl)cc1	0.0

**C8H11N**

isomer	ΔH relative to the lowest isomer listed (kcal/mol)
CC#C/C=C(\N)C1CC1	0.0
CC#C/C=C(/N)C1CC1	3.7